## Reaction thermochemistry (calculated, gas phase, 298.15 K, ±0.9 kcal/mol)

reaction: type; reaction enthalpy (kcal/mol); ΔG (kcal/mol)
- CN(C)CC(=O)Nc1ccc(Cl)c(O)c1 + Cl = CN(C)CC(=O)Nc1cccc(O)c1 + ClCl: reverse of the chlorination of the aromatic ring; 29.8; 29.0
- CCN(C)C + O=CNc1cccc(O)c1 = CN(C)CC(=O)Nc1cccc(O)c1 + C: reverse of the exchange of groups with methane; -11.8; -9.0
- CN(C)CC(=O)Nc1cccc(O)c1[N+](=O)[O-] + O = CN(C)CC(=O)Nc1cccc(O)c1 + O[N+](=O)[O-]: reverse of the nitration of the aromatic ring with nitric acid; 30.2; 27.9
- CN(C)CC(=O)O + Nc1cccc(O)c1 = CN(C)CC(=O)Nc1cccc(O)c1 + O: reverse of the hydrolysis of the C(=O)-N bond; -5.8; -4.0
- CCN(C)C + CS(=O)(=O)c1cccc(NC=O)c1 = CN(C)CC(=O)Nc1cccc(S(C)(=O)=O)c1 + C: reverse of the exchange of groups with methane; -12.3; -9.5
- CN(C)CC(=O)Nc1cc(S(C)(=O)=O)ccc1[N+](=O)[O-] + O = CN(C)CC(=O)Nc1cccc(S(C)(=O)=O)c1 + O[N+](=O)[O-]: reverse of the nitration of the aromatic ring with nitric acid; 27.0; 25.3
- CN(C)CC(=O)O + CS(=O)(=O)c1cccc(N)c1 = CN(C)CC(=O)Nc1cccc(S(C)(=O)=O)c1 + O: reverse of the hydrolysis of the C(=O)-N bond; -5.0; -3.1
- CN(C)CC(=O)Nc1ccc(Cl)c(S(C)(=O)=O)c1 + Cl = CN(C)CC(=O)Nc1cccc(S(C)(=O)=O)c1 + ClCl: reverse of the chlorination of the aromatic ring; 25.7; 24.8
- CCN(C)C + O=CNc1cccc([N+](=O)[O-])c1 = CN(C)CC(=O)Nc1cccc([N+](=O)[O-])c1 + C: reverse of the exchange of groups with methane; -12.3; -9.6
- CN(C)CC(=O)Nc1cc([N+](=O)[O-])ccc1Cl + Cl = CN(C)CC(=O)Nc1cccc([N+](=O)[O-])c1 + ClCl: reverse of the chlorination of the aromatic ring; 28.6; 28.0
- CN(CCl)CC(=O)Nc1cccc([N+](=O)[O-])c1 + Cl = CN(C)CC(=O)Nc1cccc([N+](=O)[O-])c1 + ClCl: reverse of the chlorination of a saturated carbon; 31.8; 31.0
- CN(C)CC(=O)Nc1cccc(N)c1 + 2 O = CN(C)CC(=O)Nc1cccc([N+](=O)[O-])c1 + 3 [H][H]: reverse of the reduction of the nitro group with hydrogen; 109.6; 106.5
- CN(C)c1cc(NC(=O)CBr)ccc1[N+](=O)[O-] + O = CN(C)c1cccc(NC(=O)CBr)c1 + O[N+](=O)[O-]: reverse of the nitration of the aromatic ring with nitric acid; 23.9; 21.7
- CN(C)c1cccc(NC(=O)C(Cl)Br)c1 + Cl = CN(C)c1cccc(NC(=O)CBr)c1 + ClCl: reverse of the chlorination of a saturated carbon; 23.6; 22.6
- CN(C)c1cccc(NC(=O)CN)c1 + Br = CN(C)c1cccc(NC(=O)CBr)c1 + N: reverse of the exchange of bromine for amino; -1.6; -2.3
- CN(C)c1cccc(N)c1 + O=C(O)CBr = CN(C)c1cccc(NC(=O)CBr)c1 + O: reverse of the hydrolysis of the C(=O)-N bond; -6.9; -4.8